Computed reaction energies (isolated molecules, 298.15 K, machine-learned potential, ±0.03 eV):

{"reaction": "C#Cc1ccc([N+](=O)[O-])nn1 + chlorine, ClCl ⇌ C#Cc1nnc([N+](=O)[O-])cc1Cl + hydrogen chloride, Cl", "type": "chlorination of the aromatic ring", "reaction_enthalpy_ev": -1.144}
{"reaction": "C#Cc1ccc([N+](=O)[O-])nn1 + hydrogen, [H][H] ⇌ C=Cc1ccc([N+](=O)[O-])nn1", "type": "hydrogenation of the C#C bond to C=C", "reaction_enthalpy_ev": -1.959}
{"reaction": "C#Cc1cccnn1 + chlorine, ClCl ⇌ C#Cc1cc(Cl)cnn1 + hydrogen chloride, Cl", "type": "chlorination of the aromatic ring", "reaction_enthalpy_ev": -1.212}
{"reaction": "C#Cc1cccnn1 + nitric acid, O[N+](=O)[O-] ⇌ C#Cc1ccc([N+](=O)[O-])nn1 + water, O", "type": "nitration of the aromatic ring with nitric acid", "reaction_enthalpy_ev": -1.081}
{"reaction": "C=Cc1ccc(Br)nn1 + nitric acid, O[N+](=O)[O-] ⇌ C=Cc1cc([N+](=O)[O-])c(Br)nn1 + water, O", "type": "nitration of the aromatic ring with nitric acid", "reaction_enthalpy_ev": -0.865}
{"reaction": "C=Cc1ccc(Br)nn1 + hydrogen bromide, Br ⇌ BrCCc1ccc(Br)nn1", "type": "addition of hydrogen bromide to the C=C bond", "reaction_enthalpy_ev": -0.691}